Computed enthalpies of isomers (gas phase, 298.15 K, ±0.011 eV):

C11H11NO4:

isomer: ΔH relative to the lowest isomer listed (eV)
O=C(O)[C@H]1CC[C@H](OC#Cc2cocn2)C1: 0.000
O=C(O)[C@H]1CC[C@@H](OC#Cc2cocn2)C1: 0.041

C6H13O2PS:

C=CS(=O)(=O)CCP(C)C: 0.000
CS(=O)(=O)C[P@H]C1CCC1: 0.316

C10H15F3S:

FC(F)(F)[C@H]1CCC[C@H]2SCCC[C@@H]21: 0.000
FC(F)(F)[C@H]1CCC[C@@H]2SCCC[C@H]12: 0.009
FC(F)(F)[C@H]1CCC[C@H]2SCCC[C@H]21: 0.243
FC(F)(F)[C@H]1CCC[C@@H]2SCCC[C@@H]12: 0.292